Calculated bond strengths (isolated molecules, 298.15 K, from a machine-learned potential, ±0.6 kcal/mol)

CC(C)c1cccc(OCC(F)(F)F)c1

| bond | radicals formed | bond dissociation enthalpy (kcal/mol) |
| --- | --- | --- |
| C-O | CC(C)c1cccc([O])c1 + [CH2]C(F)(F)F | 65.2 |
| C-C | [CH3] + C[CH]c1cccc(OCC(F)(F)F)c1 | 76.8 |
| C-H | C[C](C)c1cccc(OCC(F)(F)F)c1 + [H] | 87.1 |
| C-C | [CH2]Oc1cccc(C(C)C)c1 + F[C](F)F | 94.8 |
| C-H | CC(C)c1cccc(O[CH]C(F)(F)F)c1 + [H] | 97.0 |
| C-C | C[CH]C + FC(F)(F)COc1c[c]ccc1 | 101.0 |
| C-H | [CH2]C(C)c1cccc(OCC(F)(F)F)c1 + [H] | 101.6 |
| C-O | CC(C)c1c[c]ccc1 + [O]CC(F)(F)F | 101.7 |
| C-H | CC(C)c1[c]c(OCC(F)(F)F)ccc1 + [H] | 112.4 |
| C-H | CC(C)c1c[c]cc(OCC(F)(F)F)c1 + [H] | 112.5 |
| C-H | CC(C)c1cc[c]c(OCC(F)(F)F)c1 + [H] | 112.8 |
| C-H | CC(C)c1[c]ccc(OCC(F)(F)F)c1 + [H] | 113.1 |
| C-F | CC(C)c1cccc(OC[C](F)F)c1 + [F] | 127.3 |

CC(C)c1cccc(OCC(N)=O)c1

| bond | radicals formed | bond dissociation enthalpy (kcal/mol) |
| --- | --- | --- |
| C-O | CC(C)c1cccc([O])c1 + [CH2]C(N)=O | 63.7 |
| C-C | [CH3] + C[CH]c1cccc(OCC(N)=O)c1 | 76.7 |
| C-C | [CH2]Oc1cccc(C(C)C)c1 + N[C]=O | 85.7 |
| C-H | C[C](C)c1cccc(OCC(N)=O)c1 + [H] | 86.7 |
| C-H | CC(C)c1cccc(O[CH]C(N)=O)c1 + [H] | 90.7 |
| C-O | CC(C)c1c[c]ccc1 + NC(=O)C[O] | 101.3 |
| C-C | C[CH]C + NC(=O)COc1c[c]ccc1 | 101.3 |
| C-H | [CH2]C(C)c1cccc(OCC(N)=O)c1 + [H] | 101.8 |
| C-N | CC(C)c1cccc(OC[C]=O)c1 + [NH2] | 102.0 |
| C-H | CC(C)c1[c]c(OCC(N)=O)ccc1 + [H] | 112.3 |
| C-H | CC(C)c1c[c]cc(OCC(N)=O)c1 + [H] | 112.6 |
| C-H | CC(C)c1[c]ccc(OCC(N)=O)c1 + [H] | 113.5 |
| C-H | CC(C)c1cc[c]c(OCC(N)=O)c1 + [H] | 113.6 |
| N-H | CC(C)c1cccc(OCC([NH])=O)c1 + [H] | 115.8 |